## Tautomeric equilibria (calculated, gas phase, 298.15 K, machine-learned potential, ±2 kJ/mol)

tautomer A,tautomer B,ΔH (A to B) (kJ/mol),ΔG (A to B) (kJ/mol)
C=CCC(=NO)c1ccc(C)cc1,C=CCC(N=O)c1ccc(C)cc1,76.5,73.6
C=CCC(=NO)c1ccc(C)cc1,C=CCC(NO)=c1ccc(=C)cc1,141.2,143.4
C=CCC(=NO)c1ccc(N)cc1,C=CCC(N=O)c1ccc(N)cc1,77.7,74.8
C=CCC(=NO)c1ccc(N)cc1,C=CCC(NO)=C1C=CC(=N)C=C1,130.6,129.8
C=CCC(=NO)c1ccc(N)cc1,C=CC=C(NO)c1ccc(N)cc1,38.6,38.5